Enthalpies of isomers (calculated, isolated molecules, 298.15 K, machine-learned potential, ±1.6 kJ/mol):

C8H12N2O:

isomer: enthalpy above the lowest of these (kJ/mol)
CO[C@@H]1Cc2cc[nH]c2CN1: 0.0
COc1ccc(N(C)C)nc1: 16.9
C#CN1CCC(C(N)=O)CC1: 70.4
COc1cc(C2CCC2)n[nH]1: 98.9
N#CN1CCO[C@@H](C2CC2)C1: 112.1

C13H16O4:

COc1ccc([C@@H](C[C@@H]2CO2)OC(C)=O)cc1: 0.0
COc1ccc([C@@H](C[C@H]2CO2)OC(C)=O)cc1: 0.9